Conformers, computed (gas phase, atoms numbered as in the SMILES, hydrogens last, ±0.004 eV)

**COc1ncc2oncc2n1**

conformer,shape,relative energy (eV)
1,C1-O2-C3-N4 180°,0.000
2,C1-O2-C3-N4 0°,0.034

**CO[C@@H]1CCC[C@@H](C(F)(F)F)N1**

conformer,shape,relative energy (eV)
1,C1-O2-C3-C4 -172°; C6-C7-C8-F9 -53°; O2 on C3 axial; C8 on C7 equatorial,0.000
2,C1-O2-C3-C4 -166°; C6-C7-C8-F9 -56°; O2 on C3 equatorial; C8 on C7 axial,0.117
3,C1-O2-C3-C4 -171°; C6-C7-C8-F9 -171°,0.139
4,C1-O2-C3-C4 -68°; C6-C7-C8-F9 60°,0.197
5,C1-O2-C3-C4 -166°; C6-C7-C8-F9 -52°,0.203

**CS[C@@H]1C[C@@H](C(F)(F)F)OC1=O**

conformer,shape,relative energy (eV)
1,C1-S2-C3-C4 175°; C4-C5-C6-F7 -62°,0.000
2,C1-S2-C3-C4 -172°; C4-C5-C6-F7 -65°,0.034
3,C1-S2-C3-C4 72°; C4-C5-C6-F7 54°,0.065
4,C1-S2-C3-C4 -66°; C4-C5-C6-F7 -65°,0.112
5,C1-S2-C3-C4 -73°; C4-C5-C6-F7 58°,0.119

**CC[C@@H](Cl)C=O**

conformer,shape,relative energy (eV)
1,C1-C2-C3-Cl4 64°; C2-C3-C5-O6 12°,0.000
2,C1-C2-C3-Cl4 175°; C2-C3-C5-O6 108°,0.005
3,C1-C2-C3-Cl4 -59°; C2-C3-C5-O6 24°,0.010
4,C1-C2-C3-Cl4 168°; C2-C3-C5-O6 -1°,0.018
5,C1-C2-C3-Cl4 65°; C2-C3-C5-O6 -119°,0.078

**CC(=O)c1ncnnc1O[C@@H]1CCO[C@@H]2CSCC[C@@H]2O1**

conformer,shape,relative energy (eV)
1,C1-C2-C4-N5 -28°; N8-C9-O10-C11 6°; C9-O10-C11-C12 -171°; O14 on C15 axial; O21 on C20 equatorial,0.000
2,C1-C2-C4-N5 -16°; N8-C9-O10-C11 4°; C9-O10-C11-C12 -169°,0.096
3,C1-C2-C4-N5 -28°; N8-C9-O10-C11 7°; C9-O10-C11-C12 -169°; O14 on C15 axial; O21 on C20 equatorial,0.108
4,C1-C2-C4-N5 -26°; N8-C9-O10-C11 7°; C9-O10-C11-C12 -169°; O14 on C15 axial; O21 on C20 equatorial,0.108
5,C1-C2-C4-N5 138°; N8-C9-O10-C11 83°; C9-O10-C11-C12 -171°; O14 on C15 equatorial; O21 on C20 axial,0.127

**CC(=O)c1ncnnc1O[C@@H]1CCO[C@@H]2CSCC[C@H]2O1**

conformer,shape,relative energy (eV)
1,C1-C2-C4-N5 36°; N8-C9-O10-C11 26°; C9-O10-C11-C12 -170°; O14 on C15 equatorial; O21 on C20 equatorial,0.000
2,C1-C2-C4-N5 -22°; N8-C9-O10-C11 -1°; C9-O10-C11-C12 -80°; O14 on C15 equatorial; O21 on C20 equatorial,0.052
3,C1-C2-C4-N5 -26°; N8-C9-O10-C11 9°; C9-O10-C11-C12 -170°; O14 on C15 equatorial; O21 on C20 equatorial,0.081
4,C1-C2-C4-N5 44°; N8-C9-O10-C11 36°; C9-O10-C11-C12 -166°,0.149